Computed exchange of chlorine for hydroxyl with O by substituent (isolated molecules, 298.15 K, from a machine-learned potential, ±0.5 kcal/mol)

substituent: molecule, product, reaction enthalpy (kcal/mol)
vinyl: C=CC(Cl)CCOC, C=CC(O)CCOC + Cl, 4.2
4-nitrophenyl: COCCC(Cl)c1ccc([N+](=O)[O-])cc1, COCCC(O)c1ccc([N+](=O)[O-])cc1 + Cl, 2.9
ethyl: CCC(Cl)CCOC, CCC(O)CCOC + Cl, 4.4
trimethylsilyl: COCCC(Cl)[Si](C)(C)C, COCCC(O)[Si](C)(C)C + Cl, 8.0
H: COCCCCl, COCCCO + Cl, 5.3
2-hydroxyethyl: COCCC(Cl)CCO, COCCC(O)CCO + Cl, 3.0